## Conformers of C=C(C)BCCF, computed (gas phase, atoms numbered as in the SMILES, hydrogens last, ±0.004 eV)

conformer	shape	relative energy (eV)
1	C1-C2-B4-C5 -179°; C2-B4-C5-C6 -180°; B4-C5-C6-F7 180°	0.000
2	C1-C2-B4-C5 178°; C2-B4-C5-C6 155°; B4-C5-C6-F7 -62°	0.025
3	C1-C2-B4-C5 3°; C2-B4-C5-C6 -172°; B4-C5-C6-F7 -179°	0.073